# Reaction enthalpies from bond strengths (computed, gas phase, 298.15 K, bond dissociation enthalpies in kJ/mol, ±2 kJ/mol)

CC(C)(C)CC=CCS + bromine (BrBr) → CC(C)(C)Br + SCC=CCBr
Broken: C-C in CC(C)(C)CC=CCS 301.9, Br-Br in bromine (BrBr) 192.5
Formed: C-Br in CC(C)(C)Br 297.3, C-Br in SCC=CCBr 234.7
ΔH = 494.4 - 532.0 = -37.6 kJ/mol